Computed bonds broken and formed (isolated molecules, 298.15 K, bond dissociation enthalpies in kcal/mol, ±0.5 kcal/mol)

CSCC=CC=O + Cl → O=CC=CCSCCl + [H][H]; broken C-H in CSCC=CC=O 94.5, Cl-H in Cl 103.0; formed C-Cl in O=CC=CCSCCl 77.0, H-H in [H][H] 104.1; ΔH 197.5 - 181.1 = 16.4 kcal/mol